Computed positions (Å), displacements from the relaxed shape (Å), forces (eV/Å, ±0.009) and work on the way back, half of force times distance (eV), a distorted molecule. Atoms in the order of the SMILES, hydrogens last

Cc1ccc(-c2cc(CCO)n[nH]2)cc1

Positions:
C1 1.586 -5.106 0.023
C2 1.121 -3.703 0.086
C3 -0.013 -3.308 -0.727
C4 -0.287 -2.076 -0.735
C5 0.419 -0.952 -0.025
C6 0.062 0.430 -0.168
C7 -1.245 1.065 -0.218
C8 -0.961 2.306 -0.262
C9 -1.940 3.553 -0.383
C10 -1.641 4.746 0.735
O11 -0.507 5.368 0.377
N12 0.263 2.698 -0.276
N13 1.042 1.513 -0.093
C14 1.528 -1.336 0.549
C15 1.940 -2.778 0.658
H16 2.565 -5.339 0.209
H17 1.066 -5.533 0.962
H18 1.157 -5.645 -0.888
H19 -0.665 -3.947 -1.194
H20 -1.298 -1.669 -1.292
H21 -2.242 0.553 -0.465
H22 -2.922 3.222 -0.115
H23 -1.999 4.025 -1.162
H24 -1.669 4.234 1.739
H25 -2.324 5.500 0.758
H26 0.249 4.694 0.264
H27 2.105 1.486 -0.231
H28 2.278 -0.668 1.008
H29 2.841 -3.128 1.247

Displacements:
C1 0.099 0.035 -0.076
C2 0.002 -0.014 0.085
C3 0.032 -0.022 -0.071
C4 0.116 -0.128 -0.008
C5 0.024 0.016 0.107
C6 0.056 -0.010 0.036
C7 -0.013 0.013 0.061
C8 0.006 -0.129 0.044
C9 -0.003 -0.020 -0.036
C10 -0.024 0.101 0.046
O11 -0.098 0.046 -0.032
N12 -0.081 0.031 -0.018
N13 0.133 0.065 0.094
C14 -0.030 0.029 0.019
C15 0.026 -0.072 0.070
H16 0.000 -0.071 0.021
H17 0.040 0.064 -0.014
H18 0.009 0.047 -0.111
H19 0.007 0.084 -0.067
H20 -0.002 -0.016 -0.032
H21 -0.050 -0.014 -0.191
H22 0.020 0.036 0.054
H23 -0.067 -0.009 0.176
H24 -0.081 0.045 0.055
H25 0.076 0.099 0.069
H26 -0.010 0.052 0.006
H27 0.197 0.118 -0.022
H28 0.101 -0.039 -0.020
H29 0.021 -0.135 0.141

Forces:
C1 -4.747 -1.809 0.935
C2 1.225 -0.270 -1.838
C3 3.253 -3.400 2.504
C4 -4.862 9.652 -0.756
C5 -2.026 -2.033 -2.767
C6 0.055 2.483 0.407
C7 0.032 -8.697 -0.694
C8 -2.280 10.045 -1.172
C9 0.501 -4.302 10.643
C10 0.465 -5.140 -0.413
O11 4.258 -0.073 -0.286
N12 4.629 -0.864 0.898
N13 -2.820 -1.129 -0.997
C14 5.014 -2.875 2.870
C15 -0.757 2.048 0.304
H16 2.590 0.019 -0.058
H17 0.496 -0.185 -1.450
H18 0.785 0.621 1.310
H19 -0.935 -1.883 -1.041
H20 2.590 -1.193 1.173
H21 1.848 0.835 0.894
H22 -0.762 -0.503 -0.032
H23 0.011 4.403 -8.915
H24 0.438 0.495 -0.614
H25 -2.607 1.571 -0.253
H26 -1.860 1.250 0.227
H27 -2.618 0.090 0.214
H28 -0.796 0.015 -0.186
H29 -1.119 0.826 -0.906

Work:
C1 0.302
C2 0.075
C3 -0.001
C4 0.897
C5 0.189
C6 0.004
C7 0.078
C8 0.681
C9 0.149
C10 0.275
O11 0.206
N12 0.209
N13 0.271
C14 0.090
C15 0.073
H16 0.001
H17 -0.014
H18 0.055
H19 0.047
H20 0.012
H21 0.137
H22 0.018
H23 0.805
H24 0.023
H25 0.030
H26 -0.042
H27 0.255
H28 0.039
H29 0.131

Sum of the work: 4.993 eV. Energy above the relaxed shape: 4.896 eV